Proton affinities, calculated (isolated molecules, 298.15 K, from a machine-learned potential, ±0.5 kcal/mol)

FC(F)(F)OC=CCC1CCC1:

| ion formed | atom | proton affinity (kcal/mol) |
| --- | --- | --- |
| FC(F)(F)[OH+]C=CCC1CCC1 | O | 165.1 |

FC(F)(F)OCC=CCl:

| ion formed | atom | proton affinity (kcal/mol) |
| --- | --- | --- |
| FC(F)(F)[OH+]CC=CCl | O | 170.0 |

FC(F)C=CCS:

| ion formed | atom | proton affinity (kcal/mol) |
| --- | --- | --- |
| FC(F)C=CC[SH2+] | S | 184.2 |